# Bonds broken and formed (computed, gas phase, 298.15 K, bond dissociation enthalpies in kcal/mol, ±0.6 kcal/mol)

C#Cc1ccncc1C(F)(F)F + chlorine (ClCl) → hydrogen chloride (Cl) + C#Cc1ccnc(Cl)c1C(F)(F)F: ΔH -24.4 kcal/mol
  broken: H-C in C#Cc1ccncc1C(F)(F)F 108.6, Cl-Cl in chlorine (ClCl) 57.8
  formed: H-Cl in hydrogen chloride (Cl) 103.0, C-Cl in C#Cc1ccnc(Cl)c1C(F)(F)F 87.8